Isomers, calculated (isolated molecules, 298.15 K, ±1 kJ/mol)

C10H12OS

{"isomer": "CSC/C=C\\Oc1ccccc1", "relative_enthalpy_kj_per_mol": 0}
{"isomer": "CSC/C=C/Oc1ccccc1", "relative_enthalpy_kj_per_mol": 5}

C12H15O2P

{"isomer": "CP(C)/C=C\\[C@H](C=O)Oc1ccccc1", "relative_enthalpy_kj_per_mol": 0}
{"isomer": "CP(C)/C=C/[C@H](C=O)Oc1ccccc1", "relative_enthalpy_kj_per_mol": 1}